Calculated conformers (gas phase, atoms numbered as in the SMILES, hydrogens last, machine-learned potential, ±0.4 kJ/mol)

ClCc1ccnc([C@@H]2CO2)n1

{"conformer": "1", "shape": "Cl1-C2-C3-C4 4°; N6-C7-C8-C9 -153°", "energy_above_the_lowest_kj_per_mol": 0.0}
{"conformer": "2", "shape": "Cl1-C2-C3-C4 0°; N6-C7-C8-C9 26°", "energy_above_the_lowest_kj_per_mol": 0.4}
{"conformer": "3", "shape": "Cl1-C2-C3-C4 57°; N6-C7-C8-C9 -152°", "energy_above_the_lowest_kj_per_mol": 2.2}

ClCc1nccc([C@@H]2CO2)n1

{"conformer": "1", "shape": "Cl1-C2-C3-N4 -97°; C6-C7-C8-C9 54°", "energy_above_the_lowest_kj_per_mol": 0.0}
{"conformer": "2", "shape": "Cl1-C2-C3-N4 96°; C6-C7-C8-C9 55°", "energy_above_the_lowest_kj_per_mol": 0.5}

FC(F)(F)Oc1nccc(-c2ccc(Cl)cc2)n1

{"conformer": "1", "shape": "F1-C2-O5-C6 -61°; C2-O5-C6-N7 180°; C9-C10-C11-C12 15°", "energy_above_the_lowest_kj_per_mol": 0.0}
{"conformer": "2", "shape": "F1-C2-O5-C6 -62°; C2-O5-C6-N7 1°; C9-C10-C11-C12 18°", "energy_above_the_lowest_kj_per_mol": 1.1}

FC(F)(F)Oc1nccc([C@@H]2CO2)n1

{"conformer": "1", "shape": "F1-C2-O5-C6 62°; C2-O5-C6-N7 -1°; C9-C10-C11-C12 55°", "energy_above_the_lowest_kj_per_mol": 0.0}
{"conformer": "2", "shape": "F1-C2-O5-C6 62°; C2-O5-C6-N7 -180°; C9-C10-C11-C12 56°", "energy_above_the_lowest_kj_per_mol": 0.0}

FC(F)(F)c1nccc(C2CC2)n1

{"conformer": "1", "shape": "F1-C2-C5-N6 -41°; C8-C9-C10-C11 146°", "energy_above_the_lowest_kj_per_mol": 0.0}
{"conformer": "2", "shape": "F1-C2-C5-N6 31°; C8-C9-C10-C11 -35°", "energy_above_the_lowest_kj_per_mol": 8.3}

FC(F)(F)c1nccc([C@@H]2CO2)n1

{"conformer": "1", "shape": "F1-C2-C5-N6 106°; C8-C9-C10-C11 55°", "energy_above_the_lowest_kj_per_mol": 0.0}
{"conformer": "2", "shape": "F1-C2-C5-N6 -173°; C8-C9-C10-C11 56°", "energy_above_the_lowest_kj_per_mol": 0.1}